Calculated conformers of CSc1cc(OCCCO)c(C#N)s1 (isolated molecules, atoms numbered as in the SMILES, hydrogens last, ±0.1 kcal/mol):

| conformer | shape | energy above the lowest (kcal/mol) |
| --- | --- | --- |
| 1 | C1-S2-C3-C4 -172°; C4-C5-O6-C7 5°; C5-O6-C7-C8 176°; O6-C7-C8-C9 -63°; C7-C8-C9-O10 -62° | 0.00 |
| 2 | C1-S2-C3-C4 96°; C4-C5-O6-C7 2°; C5-O6-C7-C8 176°; O6-C7-C8-C9 -64°; C7-C8-C9-O10 -62° | 0.12 |
| 3 | C1-S2-C3-C4 100°; C4-C5-O6-C7 0°; C5-O6-C7-C8 -179°; O6-C7-C8-C9 58°; C7-C8-C9-O10 -80° | 0.89 |
| 4 | C1-S2-C3-C4 138°; C4-C5-O6-C7 0°; C5-O6-C7-C8 -179°; O6-C7-C8-C9 -58°; C7-C8-C9-O10 80° | 1.03 |